**Computed enthalpies of homolysis of N#Cc1csc(Cl)n1 (isolated molecules, 298.15 K, machine-learned potential, ±0.02 eV)**

bond: radicals formed | enthalpy of homolysis (eV)
- C-C: [C]#N + Clc1n[c]cs1 | 5.733
- C-H: N#Cc1[c]sc(Cl)n1 + hydrogen atom, [H] | 5.198
- C-Cl: N#Cc1cs[c]n1 + chlorine atom, [Cl] | 4.041